Conformers (calculated, isolated molecules, atoms numbered as in the SMILES, hydrogens last, ±0.4 kJ/mol)

O=C(c1cncc2ocnc12)N1CN[C@@H]2NCCC[C@H]21

{"conformer": "1", "shape": "O1-C2-C3-C4 -38°; O1-C2-N12-C13 154°; N14 on C15 equatorial; N12 on C20 equatorial", "energy_above_the_lowest_kj_per_mol": 0.0}
{"conformer": "2", "shape": "O1-C2-C3-C4 -38°; O1-C2-N12-C13 155°; N14 on C15 equatorial; N12 on C20 equatorial", "energy_above_the_lowest_kj_per_mol": 7.4}
{"conformer": "3", "shape": "O1-C2-C3-C4 126°; O1-C2-N12-C13 153°; N14 on C15 equatorial; N12 on C20 equatorial", "energy_above_the_lowest_kj_per_mol": 9.1}
{"conformer": "4", "shape": "O1-C2-C3-C4 80°; O1-C2-N12-C13 -7°; N14 on C15 equatorial; N12 on C20 equatorial", "energy_above_the_lowest_kj_per_mol": 9.8}
{"conformer": "5", "shape": "O1-C2-C3-C4 -48°; O1-C2-N12-C13 -8°; N14 on C15 equatorial; N12 on C20 equatorial", "energy_above_the_lowest_kj_per_mol": 12.0}

C[C@@H](COC(=O)c1nnns1)NC(=O)c1nccs1

{"conformer": "1", "shape": "C1-C2-C3-O4 173°; C2-C3-O4-C5 76°; C3-O4-C5-O6 11°; O4-C5-C7-N8 -5°; C1-C2-N12-C13 151°", "energy_above_the_lowest_kj_per_mol": 0.0}
{"conformer": "2", "shape": "C1-C2-C3-O4 173°; C2-C3-O4-C5 76°; C3-O4-C5-O6 11°; O4-C5-C7-N8 -5°; C1-C2-N12-C13 150°", "energy_above_the_lowest_kj_per_mol": 0.0}
{"conformer": "3", "shape": "C1-C2-C3-O4 -63°; C2-C3-O4-C5 179°; C3-O4-C5-O6 0°; O4-C5-C7-N8 4°; C1-C2-N12-C13 158°", "energy_above_the_lowest_kj_per_mol": 9.6}
{"conformer": "4", "shape": "C1-C2-C3-O4 59°; C2-C3-O4-C5 100°; C3-O4-C5-O6 2°; O4-C5-C7-N8 177°; C1-C2-N12-C13 165°", "energy_above_the_lowest_kj_per_mol": 12.0}
{"conformer": "5", "shape": "C1-C2-C3-O4 -179°; C2-C3-O4-C5 82°; C3-O4-C5-O6 2°; O4-C5-C7-N8 1°; C1-C2-N12-C13 81°", "energy_above_the_lowest_kj_per_mol": 13.7}

N#Cc1ccc([C@@H](C=O)CS)cc1

{"conformer": "1", "shape": "C5-C6-C7-C8 125°; C6-C7-C8-O9 111°; C6-C7-C10-S11 170°; C7-C10-S11-H20 72°", "energy_above_the_lowest_kj_per_mol": 0.0}
{"conformer": "2", "shape": "C5-C6-C7-C8 125°; C6-C7-C8-O9 120°; C6-C7-C10-S11 66°; C7-C10-S11-H20 -64°", "energy_above_the_lowest_kj_per_mol": 0.9}
{"conformer": "3", "shape": "C5-C6-C7-C8 140°; C6-C7-C8-O9 138°; C6-C7-C10-S11 -61°; C7-C10-S11-H20 -74°", "energy_above_the_lowest_kj_per_mol": 3.8}
{"conformer": "4", "shape": "C5-C6-C7-C8 144°; C6-C7-C8-O9 145°; C6-C7-C10-S11 -60°; C7-C10-S11-H20 77°", "energy_above_the_lowest_kj_per_mol": 6.1}

O=C(O)/C(=N/O)c1cc(OC(=O)c2cc[nH]c2)sn1

{"conformer": "1", "shape": "O1-C2-O3-H20 180°; O1-C2-C4-N5 -179°; C4-N5-O6-H21 -1°; C2-C4-C7-C8 3°; C8-C9-O10-C11 20°; hydrogen bond O3-H···N5 1.94 Å; hydrogen bond O6-H···N19 1.69 Å", "energy_above_the_lowest_kj_per_mol": 0.0}
{"conformer": "2", "shape": "O1-C2-O3-H20 0°; O1-C2-C4-N5 119°; C4-N5-O6-H21 -179°; C2-C4-C7-C8 159°; C8-C9-O10-C11 179°", "energy_above_the_lowest_kj_per_mol": 15.8}
{"conformer": "3", "shape": "O1-C2-O3-H20 -2°; O1-C2-C4-N5 163°; C4-N5-O6-H21 2°; C2-C4-C7-C8 -11°; C8-C9-O10-C11 -25°; hydrogen bond O6-H···N19 1.69 Å", "energy_above_the_lowest_kj_per_mol": 15.9}
{"conformer": "4", "shape": "O1-C2-O3-H20 1°; O1-C2-C4-N5 -126°; C4-N5-O6-H21 178°; C2-C4-C7-C8 -154°; C8-C9-O10-C11 -180°", "energy_above_the_lowest_kj_per_mol": 15.9}
{"conformer": "5", "shape": "O1-C2-O3-H20 180°; O1-C2-C4-N5 -179°; C4-N5-O6-H21 -178°; C2-C4-C7-C8 -44°; C8-C9-O10-C11 -21°; hydrogen bond O3-H···N5 2.00 Å", "energy_above_the_lowest_kj_per_mol": 25.4}

C#CC/C=C/N(C)C[SiH3]

{"conformer": "1", "shape": "C2-C3-C4-C5 6°; C4-C5-N6-C7 147°; C5-N6-C8-Si9 -85°", "energy_above_the_lowest_kj_per_mol": 0.0}
{"conformer": "2", "shape": "C2-C3-C4-C5 -6°; C4-C5-N6-C7 -8°; C5-N6-C8-Si9 74°", "energy_above_the_lowest_kj_per_mol": 0.0}
{"conformer": "3", "shape": "C2-C3-C4-C5 -4°; C4-C5-N6-C7 -155°; C5-N6-C8-Si9 -72°", "energy_above_the_lowest_kj_per_mol": 1.0}
{"conformer": "4", "shape": "C2-C3-C4-C5 124°; C4-C5-N6-C7 145°; C5-N6-C8-Si9 -85°", "energy_above_the_lowest_kj_per_mol": 1.7}
{"conformer": "5", "shape": "C2-C3-C4-C5 124°; C4-C5-N6-C7 155°; C5-N6-C8-Si9 72°", "energy_above_the_lowest_kj_per_mol": 2.7}

O=C(Nc1cocn1)Nc1cnnc2ccccc12

{"conformer": "1", "shape": "O1-C2-N3-C4 179°; C2-N3-C4-C5 -179°; O1-C2-N9-C10 0°; C2-N9-C10-C11 0°; hydrogen bond N9-H···N8 1.90 Å", "energy_above_the_lowest_kj_per_mol": 0.0}
{"conformer": "2", "shape": "O1-C2-N3-C4 0°; C2-N3-C4-C5 -1°; O1-C2-N9-C10 0°; C2-N9-C10-C11 0°", "energy_above_the_lowest_kj_per_mol": 6.8}
{"conformer": "3", "shape": "O1-C2-N3-C4 -1°; C2-N3-C4-C5 -1°; O1-C2-N9-C10 170°; C2-N9-C10-C11 -35°", "energy_above_the_lowest_kj_per_mol": 8.0}
{"conformer": "4", "shape": "O1-C2-N3-C4 -176°; C2-N3-C4-C5 -175°; O1-C2-N9-C10 11°; C2-N9-C10-C11 124°; hydrogen bond N9-H···N8 1.93 Å", "energy_above_the_lowest_kj_per_mol": 11.2}
{"conformer": "5", "shape": "O1-C2-N3-C4 -1°; C2-N3-C4-C5 4°; O1-C2-N9-C10 -7°; C2-N9-C10-C11 -123°", "energy_above_the_lowest_kj_per_mol": 11.3}